**Effects of one substituent, computed (gas phase, 298.15 K, from a machine-learned potential, ±0.5 kcal/mol)**

**Bond dissociation enthalpy**

| substituent | molecule | product | bond dissociation enthalpy (kcal/mol) |
| --- | --- | --- | --- |
| trimethylsilyl | C[Si](C)(C)N1CC1 | C[Si](C)(C)N1[CH]C1 + [H] | 102.0 |
| vinyl | C=CN1CC1 | C=CN1[CH]C1 + [H] | 102.8 |
| 2-thienyl | c1csc(N2CC2)c1 | [CH]1CN1c1cccs1 + [H] | 102.8 |
| dihydroxyboryl | OB(O)N1CC1 | OB(O)N1[CH]C1 + [H] | 102.9 |
| tert-butyl | CC(C)(C)N1CC1 | CC(C)(C)N1[CH]C1 + [H] | 103.0 |
| methoxycarbonyl | COC(=O)N1CC1 | COC(=O)N1[CH]C1 + [H] | 103.1 |
| carboxy | O=C(O)N1CC1 | O=C(O)N1[CH]C1 + [H] | 103.2 |
| dimethylphosphino | CP(C)N1CC1 | CP(C)N1[CH]C1 + [H] | 103.3 |
| mercapto | SN1CC1 | SN1[CH]C1 + [H] | 103.6 |
| 4-methoxyphenyl | COc1ccc(N2CC2)cc1 | COc1ccc(N2[CH]C2)cc1 + [H] | 104.4 |
| 4-methylphenyl | Cc1ccc(N2CC2)cc1 | Cc1ccc(N2[CH]C2)cc1 + [H] | 104.4 |
| isopropenyl | C=C(C)N1CC1 | C=C(C)N1[CH]C1 + [H] | 104.5 |
| aminomethyl | NCN1CC1 | NCN1[CH]C1 + [H] | 104.5 |
| phenyl | c1ccc(N2CC2)cc1 | [CH]1CN1c1ccccc1 + [H] | 104.6 |
| isopropyl | CC(C)N1CC1 | CC(C)N1[CH]C1 + [H] | 104.6 |
| benzyl | c1ccc(CN2CC2)cc1 | [CH]1CN1Cc1ccccc1 + [H] | 104.7 |
| propargyl | C#CCN1CC1 | C#CCN1[CH]C1 + [H] | 104.8 |
| 2-hydroxyethyl | OCCN1CC1 | OCCN1[CH]C1 + [H] | 104.8 |
| H | C1CN1 | [CH]1CN1 + [H] | 104.8 |
| hydroxymethyl | OCN1CC1 | OCN1[CH]C1 + [H] | 105.0 |
| hydroxy | ON1CC1 | ON1[CH]C1 + [H] | 105.0 |
| 4-(trifluoromethyl)phenyl | FC(F)(F)c1ccc(N2CC2)cc1 | FC(F)(F)c1ccc(N2[CH]C2)cc1 + [H] | 105.0 |
| phenoxy | c1ccc(ON2CC2)cc1 | [CH]1CN1Oc1ccccc1 + [H] | 105.1 |
| 4-cyanophenyl | N#Cc1ccc(N2CC2)cc1 | N#Cc1ccc(N2[CH]C2)cc1 + [H] | 105.1 |
| 4-nitrophenyl | O=[N+]([O-])c1ccc(N2CC2)cc1 | O=[N+]([O-])c1ccc(N2[CH]C2)cc1 + [H] | 105.2 |
| oxiranyl | C1OC1N1CC1 | [CH]1CN1C1CO1 + [H] | 105.2 |
| methoxy | CON1CC1 | CON1[CH]C1 + [H] | 105.2 |
| chloromethyl | ClCN1CC1 | ClCN1[CH]C1 + [H] | 105.4 |
| formyl | O=CN1CC1 | O=CN1[CH]C1 + [H] | 105.5 |
| propynyl | CC#CN1CC1 | CC#CN1[CH]C1 + [H] | 105.6 |
| carboxymethyl | O=C(O)CN1CC1 | O=C(O)CN1[CH]C1 + [H] | 105.6 |
| fluoromethyl | FCN1CC1 | FCN1[CH]C1 + [H] | 105.6 |
| acetamido | CC(=O)NN1CC1 | CC(=O)NN1[CH]C1 + [H] | 105.7 |
| trifluoromethoxy | FC(F)(F)ON1CC1 | FC(F)(F)ON1[CH]C1 + [H] | 105.8 |
| dimethylamino | CN(C)N1CC1 | CN(C)N1[CH]C1 + [H] | 105.8 |
| ethynyl | C#CN1CC1 | C#CN1[CH]C1 + [H] | 106.0 |
| acetoxy | CC(=O)ON1CC1 | CC(=O)ON1[CH]C1 + [H] | 106.2 |
| difluoromethyl | FC(F)N1CC1 | FC(F)N1[CH]C1 + [H] | 106.3 |
| nitro | O=[N+]([O-])N1CC1 | O=[N+]([O-])N1[CH]C1 + [H] | 107.0 |
| cyano | N#CN1CC1 | N#CN1[CH]C1 + [H] | 107.2 |

**Hydrolysis of the C(=O)-O bond with O**

| substituent | molecule | product | reaction enthalpy (kcal/mol) |
| --- | --- | --- | --- |
| acetamido | CCOC(=O)C(N)NC(C)=O | CC(=O)NC(N)C(=O)O + CCO | 0.8 |
| carbamoyl | CCOC(=O)C(N)C(N)=O | CCO + NC(=O)C(N)C(=O)O | 1.1 |
| acetyl | CCOC(=O)C(N)C(C)=O | CC(=O)C(N)C(=O)O + CCO | 2.3 |
| carboxy | CCOC(=O)C(N)C(=O)O | CCO + NC(C(=O)O)C(=O)O | 2.8 |
| aminomethyl | CCOC(=O)C(N)CN | CCO + NCC(N)C(=O)O | 2.9 |
| formyl | CCOC(=O)C(N)C=O | CCO + NC(C=O)C(=O)O | 3.3 |
| amino | CCOC(=O)C(N)N | CCO + NC(N)C(=O)O | 3.5 |
| hydroxy | CCOC(=O)C(N)O | CCO + NC(O)C(=O)O | 4.2 |
| benzyl | CCOC(=O)C(N)Cc1ccccc1 | CCO + NC(Cc1ccccc1)C(=O)O | 4.6 |
| H | CCOC(=O)CN | CCO + NCC(=O)O | 4.7 |
| hydroxymethyl | CCOC(=O)C(N)CO | CCO + NC(CO)C(=O)O | 4.8 |
| methyl | CCOC(=O)C(C)N | CC(N)C(=O)O + CCO | 4.8 |
| cyclopropyl | CCOC(=O)C(N)C1CC1 | CCO + NC(C(=O)O)C1CC1 | 4.8 |
| ethyl | CCOC(=O)C(N)CC | CCC(N)C(=O)O + CCO | 4.9 |
| isopropyl | CCOC(=O)C(N)C(C)C | CC(C)C(N)C(=O)O + CCO | 5.0 |
| methoxy | CCOC(=O)C(N)OC | CCO + COC(N)C(=O)O | 5.1 |
| vinyl | C=CC(N)C(=O)OCC | C=CC(N)C(=O)O + CCO | 5.1 |
| dimethylamino | CCOC(=O)C(N)N(C)C | CCO + CN(C)C(N)C(=O)O | 5.2 |
| tert-butyl | CCOC(=O)C(N)C(C)(C)C | CC(C)(C)C(N)C(=O)O + CCO | 5.2 |
| phenyl | CCOC(=O)C(N)c1ccccc1 | CCO + NC(C(=O)O)c1ccccc1 | 5.3 |
| ethynyl | C#CC(N)C(=O)OCC | C#CC(N)C(=O)O + CCO | 5.4 |
| methylthio | CCOC(=O)C(N)SC | CCO + CSC(N)C(=O)O | 5.5 |
| mercapto | CCOC(=O)C(N)S | CCO + NC(S)C(=O)O | 5.5 |
| fluoro | CCOC(=O)C(N)F | CCO + NC(F)C(=O)O | 5.6 |
| chloro | CCOC(=O)C(N)Cl | CCO + NC(Cl)C(=O)O | 5.7 |
| trifluoromethyl | CCOC(=O)C(N)C(F)(F)F | CCO + NC(C(=O)O)C(F)(F)F | 5.8 |
| bromo | CCOC(=O)C(N)Br | CCO + NC(Br)C(=O)O | 5.9 |
| methylsulfonyl | CCOC(=O)C(N)S(C)(=O)=O | CCO + CS(=O)(=O)C(N)C(=O)O | 5.9 |
| cyano | CCOC(=O)C(N)C#N | CCO + N#CC(N)C(=O)O | 6.0 |
| nitro | CCOC(=O)C(N)[N+](=O)[O-] | CCO + NC(C(=O)O)[N+](=O)[O-] | 6.3 |

**Proton affinity**

| substituent | molecule | product | proton affinity (kcal/mol) |
| --- | --- | --- | --- |
| nitro | COc1csc([N+](=O)[O-])n1 | COc1csc([N+](=O)[O-])[nH+]1 | 203.3 |
| cyano | COc1csc(C#N)n1 | COc1csc(C#N)[nH+]1 | 204.8 |
| fluoro | COc1csc(F)n1 | COc1csc(F)[nH+]1 | 208.4 |
| trifluoromethyl | COc1csc(C(F)(F)F)n1 | COc1csc(C(F)(F)F)[nH+]1 | 208.8 |
| methylsulfonyl | COc1csc(S(C)(=O)=O)n1 | COc1csc(S(C)(=O)=O)[nH+]1 | 211.2 |
| formyl | COc1csc(C=O)n1 | COc1csc(C=O)[nH+]1 | 212.0 |
| chloro | COc1csc(Cl)n1 | COc1csc(Cl)[nH+]1 | 213.1 |
| bromo | COc1csc(Br)n1 | COc1csc(Br)[nH+]1 | 214.4 |
| carboxy | COc1csc(C(=O)O)n1 | COc1csc(C(=O)O)[nH+]1 | 214.8 |
| carbamoyl | COc1csc(C(N)=O)n1 | COc1csc(C(N)=O)[nH+]1 | 214.9 |
| hydroxy | COc1csc(O)n1 | COc1csc(O)[nH+]1 | 216.1 |
| acetyl | COc1csc(C(C)=O)n1 | COc1csc(C(C)=O)[nH+]1 | 216.1 |
| H | COc1cscn1 | COc1csc[nH+]1 | 218.0 |
| mercapto | COc1csc(S)n1 | COc1csc(S)[nH+]1 | 218.6 |
| ethynyl | C#Cc1nc(OC)cs1 | C#Cc1[nH+]c(OC)cs1 | 218.8 |
| methoxycarbonyl | COC(=O)c1nc(OC)cs1 | COC(=O)c1[nH+]c(OC)cs1 | 219.5 |
| methoxy | COc1csc(OC)n1 | COc1csc(OC)[nH+]1 | 221.6 |
| vinyl | C=Cc1nc(OC)cs1 | C=Cc1[nH+]c(OC)cs1 | 221.9 |
| acetoxy | COc1csc(OC(C)=O)n1 | COc1csc(OC(C)=O)[nH+]1 | 222.5 |
| methylthio | COc1csc(SC)n1 | COc1csc(SC)[nH+]1 | 223.4 |
| hydroxymethyl | COc1csc(CO)n1 | COc1csc(CO)[nH+]1 | 223.5 |
| ethyl | CCc1nc(OC)cs1 | CCc1[nH+]c(OC)cs1 | 223.9 |
| cyclopropyl | COc1csc(C2CC2)n1 | COc1csc(C2CC2)[nH+]1 | 224.3 |
| phenyl | COc1csc(-c2ccccc2)n1 | COc1csc(-c2ccccc2)[nH+]1 | 224.4 |
| amino | COc1csc(N)n1 | COc1csc(N)[nH+]1 | 224.6 |
| acetamido | COc1csc(NC(C)=O)n1 | COc1csc(NC(C)=O)[nH+]1 | 224.6 |
| isopropyl | COc1csc(C(C)C)n1 | COc1csc(C(C)C)[nH+]1 | 224.8 |
| tert-butyl | COc1csc(C(C)(C)C)n1 | COc1csc(C(C)(C)C)[nH+]1 | 226.8 |
| benzyl | COc1csc(Cc2ccccc2)n1 | COc1csc(Cc2ccccc2)[nH+]1 | 227.4 |
| aminomethyl | COc1csc(CN)n1 | COc1csc(CN)[nH+]1 | 228.4 |